**Bond strengths (computed, isolated molecules, 298.15 K, ±1.8 kJ/mol)**

O=C(CCl)NCF

bond,radicals formed,bond dissociation enthalpy (kJ/mol)
C-C,O=[C]NCF + [CH2]Cl,358.5
C-Cl,[CH2]C(=O)NCF + [Cl],332.5
C-N,O=[C]CCl + [NH]CF,405.9
C-N,[NH]C(=O)CCl + [CH2]F,432.5
C-F,[CH2]NC(=O)CCl + [F],454.1
C-H,O=C([CH]Cl)NCF + [H],388.2
N-H,O=C(CCl)[N]CF + [H],468.2
C-H,O=C(CCl)N[CH]F + [H],413.7

O=C(CCl)NCO

bond,radicals formed,bond dissociation enthalpy (kJ/mol)
C-C,O=[C]NCO + [CH2]Cl,362.1
C-Cl,[CH2]C(=O)NCO + [Cl],333.0
C-N,O=[C]CCl + [NH]CO,415.8
C-N,[NH]C(=O)CCl + [CH2]O,421.3
C-O,[CH2]NC(=O)CCl + [OH],386.7
C-H,O=C([CH]Cl)NCO + [H],388.9
N-H,O=C(CCl)[N]CO + [H],471.2
C-H,O=C(CCl)N[CH]O + [H],387.8
O-H,[O]CNC(=O)CCl + [H],450.4

O=C(CCl)NCS

bond,radicals formed,bond dissociation enthalpy (kJ/mol)
C-C,O=[C]NCS + [CH2]Cl,361.7
C-Cl,[CH2]C(=O)NCS + [Cl],333.3
C-N,O=[C]CCl + [NH]CS,411.4
C-N,[NH]C(=O)CCl + [CH2]S,390.0
C-S,[CH2]NC(=O)CCl + [SH],287.2
C-H,O=C([CH]Cl)NCS + [H],389.1
N-H,O=C(CCl)[N]CS + [H],461.3
C-H,O=C(CCl)N[CH]S + [H],385.4
S-H,O=C(CCl)NC[S] + [H],370.0

O=C(CF)NCBr

bond,radicals formed,bond dissociation enthalpy (kJ/mol)
C-C,O=[C]NCBr + [CH2]F,377.1
C-F,[CH2]C(=O)NCBr + [F],450.8
C-N,O=[C]CF + [NH]CBr,416.0
C-N,[NH]C(=O)CF + [CH2]Br,416.4
C-Br,[CH2]NC(=O)CF + [Br],267.2
C-H,O=C([CH]F)NCBr + [H],397.6
N-H,O=C(CF)[N]CBr + [H],478.5
C-H,O=C(CF)N[CH]Br + [H],401.4

O=C(CF)NCCO

bond,radicals formed,bond dissociation enthalpy (kJ/mol)
C-C,O=[C]NCCO + [CH2]F,376.5
C-F,[CH2]C(=O)NCCO + [F],454.2
C-N,O=[C]CF + [NH]CCO,419.9
C-N,[NH]C(=O)CF + [CH2]CO,428.1
C-C,[CH2]NC(=O)CF + [CH2]O,344.0
C-O,[CH2]CNC(=O)CF + [OH],403.5
C-H,O=C([CH]F)NCCO + [H],399.8
N-H,O=C(CF)[N]CCO + [H],466.7
C-H,O=C(CF)N[CH]CO + [H],393.4
C-H,O=C(CF)NC[CH]O + [H],387.9
O-H,[O]CCNC(=O)CF + [H],444.4

O=C(CF)NCF

bond,radicals formed,bond dissociation enthalpy (kJ/mol)
C-C,O=[C]NCF + [CH2]F,373.9
C-F,[CH2]C(=O)NCF + [F],451.9
C-N,O=[C]CF + [NH]CF,412.8
C-N,[NH]C(=O)CF + [CH2]F,437.9
C-F,[CH2]NC(=O)CF + [F],454.9
C-H,O=C([CH]F)NCF + [H],397.7
N-H,O=C(CF)[N]CF + [H],475.3
C-H,O=C(CF)N[CH]F + [H],414.3

O=C(CF)NC[N+](=O)[O-]

bond,radicals formed,bond dissociation enthalpy (kJ/mol)
C-C,O=[C]NC[N+](=O)[O-] + [CH2]F,380.6
C-F,[CH2]C(=O)NC[N+](=O)[O-] + [F],450.0
C-N,O=[C]CF + [NH]C[N+](=O)[O-],412.5
C-N,[NH]C(=O)CF + [CH2][N+](=O)[O-],419.1
C-H,O=C([CH]F)NC[N+](=O)[O-] + [H],397.6
N-H,O=C(CF)[N]C[N+](=O)[O-] + [H],477.2
C-H,O=C(CF)N[CH][N+](=O)[O-] + [H],373.3
C-N,[CH2]NC(=O)CF + O=[N+][O-],227.8

O=C(CO)NCBr

bond,radicals formed,bond dissociation enthalpy (kJ/mol)
C-C,O=[C]NCBr + [CH2]O,363.6
C-O,[CH2]C(=O)NCBr + [OH],381.0
C-N,O=[C]CO + [NH]CBr,410.8
C-N,[NH]C(=O)CO + [CH2]Br,402.6
C-Br,[CH2]NC(=O)CO + [Br],268.6
C-H,O=C([CH]O)NCBr + [H],351.9
O-H,[O]CC(=O)NCBr + [H],441.5
N-H,O=C(CO)[N]CBr + [H],456.1
C-H,O=C(CO)N[CH]Br + [H],401.9